## Computed isomers (isolated molecules, 298.15 K)

### C16H20O4S (±0.013 eV)

isomer: relative enthalpy (eV)
- COC(=O)[C@@]12CCCO[C@@H]1C[C@H](COc1ccccc1)S2: 0.000
- COC(=O)[C@@]12CCCO[C@@H]1C[C@@H](COc1ccccc1)S2: 0.031
- COC(=O)[C@@]12CCCO[C@H]1C[C@@H](COc1ccccc1)S2: 0.152
- COC(=O)[C@@]12CCCO[C@H]1C[C@H](COc1ccccc1)S2: 0.188

### C6H11NO3 (±0.009 eV)

- NC(=O)[C@@H]1C[C@@H](CO)CO1: 0.000
- NC(=O)[C@@H]1C[C@H](CO)CO1: 0.020

### C15H20N2O4S (±0.014 eV)

- C=C[C@@H](Oc1cccnc1)[C@@H]1[C@@H](C(=O)O)[C@H](S)C[C@@]1(N)CO: 0.000
- C=C[C@@H](Oc1cccnc1)[C@H]1[C@@H](C(=O)O)[C@@H](S)C[C@]1(N)CO: 0.005
- C=C[C@@H](Oc1cccnc1)[C@H]1[C@H](C(=O)O)[C@@H](S)C[C@]1(N)CO: 0.026
- C=C[C@@H](Oc1cccnc1)[C@@H]1[C@H](C(=O)O)[C@H](S)C[C@@]1(N)CO: 0.082

### C5H3ClO (±0.014 eV)

- C#CC(=C=O)CCl: 0.000
- C#CCC(Cl)=C=O: 0.370

### C7H8BNO4 (±0.02 eV)

- O=C(O)N(B(O)O)c1ccccc1: 0.000
- O=C(O)Cc1cccnc1B(O)O: 1.148
- CC(=O)Oc1cccnc1B(O)O: 1.548
- O=C(NO)c1cccc(B(O)O)c1: 2.821
- O=[N+]([O-])Cc1cccc(B(O)O)c1: 4.319

### C13H20F2N4O (±0.04 eV)

- FC(F)(NC[C@@]12CCC[C@@H]1CCOCN2)n1ccnc1: 0.000
- CC(C)c1nc(F)c(N[C@@H](F)[C@@H]2CCN2C)c(CO)n1: 0.439
- FC(F)[C@H]1C[C@H](CCCNN[C@@H]2CCc3onnc32)C1: 3.365

### C11H20N4O3S (±0.013 eV)

- CS[C@@]1(N)CC[C@@H](O[C@H]2C[C@@H](C=O)N2C(N)=O)NC1: 0.000
- CS[C@@]1(N)CC[C@H](O[C@@H]2C[C@H](C=O)N2C(N)=O)NC1: 0.042
- CS[C@@]1(N)CC[C@@H](O[C@H]2C[C@H](C=O)N2C(N)=O)NC1: 0.067
- CS[C@@]1(N)CC[C@@H](O[C@@H]2C[C@@H](C=O)N2C(N)=O)NC1: 0.167

### C13H24N4O2S (±0.013 eV)

- CNC1(COC(=O)N[C@@H]2C[C@@]3(CN)SC[C@H]3CN2)CC1: 0.000
- CNC1(COC(=O)N[C@@H]2C[C@]3(CN)SC[C@@H]3CN2)CC1: 0.082
- CNC1(COC(=O)N[C@@H]2C[C@@]3(CN)SC[C@@H]3CN2)CC1: 0.456
- CNC1(COC(=O)N[C@@H]2C[C@]3(CN)SC[C@H]3CN2)CC1: 0.498